Conformers, computed (isolated molecules, atoms numbered as in the SMILES, hydrogens last, ±0.004 eV):

CC(=O)NCOC(=O)c1ccccc1:

conformer	shape	energy above the lowest (eV)
1	C1-C2-N4-C5 173°; C2-N4-C5-O6 -89°; N4-C5-O6-C7 -69°; C5-O6-C7-O8 1°; O6-C7-C9-C10 -2°	0.000
2	C1-C2-N4-C5 14°; C2-N4-C5-O6 75°; N4-C5-O6-C7 72°; C5-O6-C7-O8 1°; O6-C7-C9-C10 0°	0.096
3	C1-C2-N4-C5 -174°; C2-N4-C5-O6 86°; N4-C5-O6-C7 174°; C5-O6-C7-O8 -1°; O6-C7-C9-C10 177°	0.132
4	C1-C2-N4-C5 172°; C2-N4-C5-O6 -85°; N4-C5-O6-C7 178°; C5-O6-C7-O8 2°; O6-C7-C9-C10 -2°	0.132
5	C1-C2-N4-C5 14°; C2-N4-C5-O6 75°; N4-C5-O6-C7 -179°; C5-O6-C7-O8 0°; O6-C7-C9-C10 0°	0.160

O=C(O)[C@H](F)Cc1ccc(Cl)cc1:

conformer	shape	energy above the lowest (eV)
1	O1-C2-O3-H14 -179°; O1-C2-C4-F5 -177°; C2-C4-C6-C7 58°; C4-C6-C7-C8 -92°	0.000
2	O1-C2-O3-H14 1°; O1-C2-C4-F5 4°; C2-C4-C6-C7 51°; C4-C6-C7-C8 -107°	0.039
3	O1-C2-O3-H14 0°; O1-C2-C4-F5 -170°; C2-C4-C6-C7 -173°; C4-C6-C7-C8 -84°	0.044
4	O1-C2-O3-H14 179°; O1-C2-C4-F5 -179°; C2-C4-C6-C7 -174°; C4-C6-C7-C8 -86°	0.044
5	O1-C2-O3-H14 0°; O1-C2-C4-F5 15°; C2-C4-C6-C7 -176°; C4-C6-C7-C8 95°	0.047

CN/C=C\c1ccnnc1:

conformer	shape	energy above the lowest (eV)
1	C1-N2-C3-C4 -159°; C3-C4-C5-C6 -27°	0.000
2	C1-N2-C3-C4 158°; C3-C4-C5-C6 -154°	0.006
3	C1-N2-C3-C4 -29°; C3-C4-C5-C6 147°	0.106
4	C1-N2-C3-C4 -31°; C3-C4-C5-C6 -36°	0.108

C[C@H]1[C@H](CCO)[C@@H]2[C@@H]1C[C@@H](C)SC[C@@H]2C:

conformer	shape	energy above the lowest (eV)
1	C2-C3-C4-C5 -176°; C3-C4-C5-O6 -61°; C4-C5-O6-H25 -64°	0.000
2	C2-C3-C4-C5 179°; C3-C4-C5-O6 63°; C4-C5-O6-H25 63°	0.027
3	C2-C3-C4-C5 67°; C3-C4-C5-O6 61°; C4-C5-O6-H25 178°	0.028
4	C2-C3-C4-C5 -176°; C3-C4-C5-O6 179°; C4-C5-O6-H25 -180°	0.037
5	C2-C3-C4-C5 66°; C3-C4-C5-O6 59°; C4-C5-O6-H25 63°	0.038